Molecules relaxed and distorted, calculated positions (Å). Atoms in the order of the SMILES, hydrogens last

# COC(CO)(OC)[Si](C)(C)C

Relaxed:
29
positions
C 0.75 -2.32 -0.23
O 0.01 -1.62 0.76
C 0.12 -0.20 0.71
C -0.78 0.24 1.85
O -2.14 -0.06 1.57
O 1.46 0.22 0.89
C 2.06 -0.15 2.13
Si -0.42 0.61 -0.96
C -0.89 2.38 -0.58
C -1.87 -0.28 -1.72
C 1.03 0.62 -2.14
H 1.80 -1.99 -0.24
H 0.33 -2.17 -1.22
H 0.70 -3.37 0.02
H -0.46 -0.25 2.78
H -0.71 1.32 1.98
H -2.17 -1.01 1.40
H 3.13 -0.01 2.00
H 1.72 0.49 2.94
H 1.85 -1.19 2.37
H -1.11 2.92 -1.50
H -1.78 2.41 0.06
H -0.08 2.90 -0.07
H -2.75 -0.18 -1.08
H -1.68 -1.35 -1.86
H -2.11 0.15 -2.69
H 0.79 1.22 -3.02
H 1.29 -0.38 -2.49
H 1.91 1.04 -1.66

0.48 eV higher:
29
positions
C 0.75 -2.32 -0.21
O -0.01 -1.63 0.76
C 0.09 -0.22 0.69
C -0.75 0.26 1.84
O -2.15 -0.06 1.55
O 1.47 0.24 0.85
C 2.06 -0.11 2.14
Si -0.45 0.64 -0.95
C -0.89 2.42 -0.52
C -1.83 -0.30 -1.72
C 0.99 0.62 -2.13
H 1.79 -1.99 -0.23
H 0.33 -2.20 -1.22
H 0.72 -3.35 0.04
H -0.45 -0.26 2.81
H -0.71 1.32 2.00
H -2.18 -1.02 1.44
H 3.12 -0.02 1.99
H 1.75 0.46 2.95
H 1.88 -1.21 2.37
H -1.11 2.91 -1.51
H -1.76 2.40 0.06
H -0.10 2.88 -0.04
H -2.74 -0.21 -1.06
H -1.65 -1.37 -1.89
H -2.07 0.16 -2.70
H 0.81 1.21 -3.03
H 1.28 -0.38 -2.48
H 1.90 1.05 -1.65

# C#CC[C@H](O)CB(O)O

Relaxed:
18
positions
C -3.16 0.81 -0.31
C -2.39 -0.10 -0.14
C -1.45 -1.20 0.08
C -0.02 -0.73 0.38
O 0.01 0.03 1.59
C 0.57 0.14 -0.72
B 2.02 0.69 -0.42
O 2.47 0.96 0.83
O 2.85 0.93 -1.48
H -3.84 1.61 -0.47
H -1.80 -1.83 0.90
H -1.42 -1.83 -0.81
H 0.59 -1.63 0.51
H -0.39 -0.48 2.29
H 0.57 -0.42 -1.65
H -0.10 0.99 -0.87
H 1.78 0.77 1.48
H 3.68 1.30 -1.19

1.17 eV higher:
18
positions
C -3.16 0.81 -0.31
C -2.39 -0.10 -0.14
C -1.45 -1.20 0.08
C -0.02 -0.73 0.38
O 0.01 0.03 1.59
C 0.57 0.14 -0.72
B 2.02 0.69 -0.42
O 2.47 0.96 0.83
O 2.85 0.93 -1.48
H -4.04 1.85 -0.52
H -1.80 -1.83 0.90
H -1.42 -1.83 -0.81
H 0.59 -1.63 0.51
H -0.39 -0.48 2.29
H 0.57 -0.42 -1.65
H -0.10 0.99 -0.87
H 1.78 0.77 1.48
H 3.68 1.30 -1.19